Tautomers (calculated, gas phase, 298.15 K, ±0.4 kcal/mol):

tautomer A        tautomer B            ΔH (A to B) (kcal/mol)  ΔG (A to B) (kcal/mol)  B at equilibrium (%)
CC(=O)c1csc(N)n1  C=C(O)c1csc(=N)[nH]1  24.2                    24.6                    <1
CC(=O)c1csc(N)n1  C=C(O)c1csc(N)n1      10.7                    11.4                    <1
CC(=O)c1csc(N)n1  CC(=O)c1csc(=N)[nH]1  7.4                     7.3                     <1